## Vibrations, computed (isolated molecules, harmonic)

### N#CN1C[C@H](/C=C/c2ccccc2)C[C@@]1(O)B(O)O, C13H15BN2O3

Vibrational wavenumbers, cm⁻¹: 12, 16, 34, 55, 71, 87, 108, 134, 158, 165, 204, 228, 258, 313, 329, 349, 383, 388, 408, 430, 474, 495, 521, 526, 547, 573, 594, 627, 632, 641, 662, 702, 703, 710, 760, 842, 850, 861, 873, 916, 930, 937, 987, 990, 998, 1006, 1017, 1036, 1045, 1049, 1055, 1087, 1100, 1110, 1144, 1159, 1174, 1201, 1203, 1222, 1239, 1265, 1299, 1302, 1320, 1331, 1339, 1340, 1356, 1367, 1407, 1438, 1444, 1485, 1495, 1516, 1533, 1627, 1651, 1709, 2257, 3029, 3060, 3080, 3128, 3135, 3141, 3147, 3173, 3182, 3191, 3199, 3210, 3795, 3804, 3843
Zero-point energy: 711 kJ/mol
Entropy at 298.15 K (vibrations below 60 cm^-1 counted as 60): 570.7 J/(mol K)
Rotational constants (GHz): 1.026, 0.133, 0.127

### N#CN1C[C@H](/C=C\c2ccccc2)C[C@]1(O)B(O)O, C13H15BN2O3

Vibrational wavenumbers, cm⁻¹: 24, 28, 46, 54, 67, 77, 104, 118, 160, 192, 217, 231, 246, 283, 313, 340, 387, 412, 416, 435, 476, 493, 521, 532, 541, 554, 562, 610, 627, 661, 679, 691, 709, 712, 746, 786, 830, 861, 874, 920, 933, 940, 984, 991, 998, 1007, 1018, 1024, 1049, 1057, 1076, 1095, 1101, 1104, 1127, 1165, 1174, 1192, 1200, 1212, 1239, 1273, 1281, 1289, 1306, 1327, 1330, 1354, 1356, 1391, 1444, 1451, 1478, 1482, 1488, 1526, 1532, 1624, 1651, 1697, 2275, 3024, 3055, 3066, 3115, 3128, 3136, 3160, 3176, 3182, 3192, 3199, 3210, 3813, 3819, 3858
Zero-point energy: 711 kJ/mol
Entropy at 298.15 K (vibrations below 60 cm^-1 counted as 60): 571.8 J/(mol K)
Rotational constants (GHz): 0.810, 0.177, 0.169

### N#CN1C[C@H](/C=N/O)c2c1ccc1[nH]ccc21, C12H10N4O

Vibrational wavenumbers, cm⁻¹: 48, 52, 60, 111, 117, 179, 189, 226, 247, 256, 322, 355, 389, 395, 411, 414, 470, 493, 511, 543, 568, 608, 622, 645, 669, 718, 740, 772, 793, 808, 876, 893, 924, 939, 949, 959, 973, 1042, 1062, 1084, 1107, 1134, 1155, 1169, 1213, 1236, 1252, 1268, 1280, 1289, 1307, 1335, 1363, 1390, 1400, 1449, 1465, 1482, 1516, 1535, 1549, 1643, 1676, 1702, 2277, 3025, 3053, 3115, 3135, 3191, 3207, 3255, 3272, 3695, 3841
Zero-point energy: 541 kJ/mol
Entropy at 298.15 K (vibrations below 60 cm^-1 counted as 60): 496.4 J/(mol K)
Rotational constants (GHz): 0.532, 0.460, 0.253

### N#CN1C[C@H](C=O)CC[C@](Cl)([N+](=O)[O-])[C@H]1OB(O)O, C8H11BClN3O6

Vibrational wavenumbers, cm⁻¹: 27, 32, 43, 60, 68, 80, 89, 113, 159, 177, 185, 205, 212, 239, 276, 295, 308, 328, 375, 379, 409, 430, 470, 504, 510, 520, 543, 558, 580, 654, 661, 703, 705, 720, 751, 805, 865, 874, 900, 918, 938, 954, 1000, 1029, 1040, 1047, 1070, 1107, 1132, 1152, 1197, 1204, 1242, 1246, 1286, 1322, 1346, 1356, 1363, 1370, 1385, 1394, 1403, 1411, 1429, 1451, 1488, 1500, 1502, 1505, 1624, 1776, 2279, 2937, 3043, 3047, 3056, 3075, 3090, 3104, 3109, 3129, 3846, 3887
Zero-point energy: 572 kJ/mol
Entropy at 298.15 K (vibrations below 60 cm^-1 counted as 60): 585.7 J/(mol K)
Rotational constants (GHz): 0.447, 0.290, 0.269